**Isomers (computed, isolated molecules, 298.15 K)**

C9H10O2 (±0.2 kcal/mol):

isomer	ΔH relative to the lowest isomer listed (kcal/mol)
C#C/C=C/CO[C@@H](C=C)C=O	0.3
C#C/C=C\CO[C@@H](C=C)C=O	0.0

C12H12BNO2 (±0.7 kcal/mol):

isomer	ΔH relative to the lowest isomer listed (kcal/mol)
N#Cc1ccc(/C=C(/B(O)O)C2CC2)cc1	42.7
OB(O)[C@@H](c1ccccc1)c1ccncc1	12.0
OB(O)c1ncccc1Cc1ccccc1	7.2
Nc1ccc(-c2ccc(B(O)O)cc2)cc1	0.0

C19H33NO2 (±0.3 kcal/mol):

isomer	ΔH relative to the lowest isomer listed (kcal/mol)
O=C(C[C@@H]1CNCOC1)[C@@H]1CCCC[C@@H]2CCCCCC[C@@H]21	3.9
O=C(C[C@@H]1CNCOC1)[C@H]1CCCC[C@H]2CCCCCC[C@@H]21	2.9
O=C(C[C@@H]1CNCOC1)[C@@H]1CCCC[C@H]2CCCCCC[C@@H]21	2.2
O=C(C[C@@H]1CNCOC1)[C@H]1CCCC[C@@H]2CCCCCC[C@H]21	0.0

C5H4FNO2 (±0.19 kcal/mol):

isomer	ΔH relative to the lowest isomer listed (kcal/mol)
N#CCC(=O)/C=C(/O)F	13.3
N#CCC(=O)/C=C(\O)F	0.0

C9H12O2S (±0.5 kcal/mol):

isomer	ΔH relative to the lowest isomer listed (kcal/mol)
COCc1ccc([S@@](C)=O)cc1	30.2
C[S@@](=O)c1ccc(CCO)cc1	18.8
CC(=O)Cc1ccc(CCO)s1	5.3
CCc1cccc(S(C)(=O)=O)c1	2.8
CCc1ccc(S(C)(=O)=O)cc1	2.7
Cc1cc(C)cc(S(C)(=O)=O)c1	0.0

C11H14N2 (±0.2 kcal/mol):

isomer	ΔH relative to the lowest isomer listed (kcal/mol)
C=C(/C=C\CN)c1ccc(N)cc1	2.1
C=C(/C=C/CN)c1ccc(N)cc1	0.0

C9H12 (±0.4 kcal/mol):

isomer	ΔH relative to the lowest isomer listed (kcal/mol)
C#CCC#CCC(C)C	16.6
C#CC/C=C/CC1CC1	13.7
C#CCC/C=C/C1CC1	13.2
C#CC/C=C/C1CCC1	11.2
C#C/C=C\CC1CCC1	8.5
C#CC/C=C/CC(=C)C	4.2
C=CCC/C=C\C#CC	0.9
C#CCC/C=C/C(=C)C	0.0

C9H8F3N (±0.2 kcal/mol):

isomer	ΔH relative to the lowest isomer listed (kcal/mol)
FC(F)(F)C/C=C\c1ccncc1	1.6
FC(F)(F)C/C=C/c1ccncc1	0.0